Computed interaction energies (gas phase, molecules kept rigid in the shapes that they have in contact, zero with the same shapes far apart, from a machine-learned potential, ±0.1 kcal/mol):

**O=C(CO)CBr and methane (C), C···C**

| distance (Å) | interaction energy (kcal/mol) |
| --- | --- |
| 3.04 | -0.7 |
| 3.24 | -1.7 |
| 3.44 | -2.0 |
| 3.64 | -1.8 |
| 3.84 | -1.6 |
| 4.14 | -1.2 |
| 4.44 | -0.8 |
| 4.94 | -0.5 |
| 5.44 | -0.3 |
| 6.44 | -0.1 |
| 7.44 | -0.1 |
| 9.44 | 0.0 |

**CCCC(C)C and methanethiol (CS), C···S**

| distance (Å) | interaction energy (kcal/mol) |
| --- | --- |
| 3.73 | -1.3 |
| 3.93 | -2.0 |
| 4.13 | -2.2 |
| 4.33 | -2.1 |
| 4.53 | -1.8 |
| 4.83 | -1.4 |
| 5.13 | -1.1 |
| 5.63 | -0.7 |
| 6.13 | -0.4 |
| 7.13 | -0.2 |
| 8.13 | -0.1 |
| 10.13 | 0.0 |

**acetate (CC(=O)[O-]) and hydroxylamine (NO), O···H**

| distance (Å) | interaction energy (kcal/mol) |
| --- | --- |
| 1.33 | -16.7 |
| 1.53 | -26.5 |
| 1.73 | -28.7 |
| 1.93 | -27.5 |
| 2.13 | -25.1 |
| 2.43 | -21.1 |
| 2.73 | -17.6 |
| 3.23 | -13.1 |
| 3.73 | -10.1 |
| 4.73 | -6.6 |
| 5.73 | -4.6 |
| 7.73 | -2.6 |

**O=COCF and methylamine (CN), C···N**

| distance (Å) | interaction energy (kcal/mol) |
| --- | --- |
| 2.79 | -1.9 |
| 2.99 | -4.0 |
| 3.19 | -4.5 |
| 3.39 | -4.2 |
| 3.59 | -3.7 |
| 3.89 | -2.9 |
| 4.19 | -2.1 |
| 4.69 | -1.3 |
| 5.19 | -0.9 |
| 6.19 | -0.4 |
| 7.19 | -0.2 |
| 9.19 | -0.1 |

**C=CC(=O)C=O and furan (c1ccoc1), C···O**

| distance (Å) | interaction energy (kcal/mol) |
| --- | --- |
| 2.42 | -1.9 |
| 2.62 | -4.4 |
| 2.82 | -4.9 |
| 3.02 | -4.6 |
| 3.22 | -4.0 |
| 3.52 | -3.0 |
| 3.82 | -2.2 |
| 4.32 | -1.3 |
| 4.82 | -0.8 |
| 5.82 | -0.3 |
| 6.82 | -0.1 |
| 8.82 | 0.0 |

**C#C[C@@H]1CN1 and phenol (Oc1ccccc1), N···H**

| distance (Å) | interaction energy (kcal/mol) |
| --- | --- |
| 1.44 | -3.5 |
| 1.64 | -9.3 |
| 1.84 | -10.5 |
| 2.04 | -9.9 |
| 2.24 | -8.6 |
| 2.54 | -6.5 |
| 2.84 | -4.8 |
| 3.34 | -2.9 |
| 3.84 | -1.8 |
| 4.84 | -0.8 |
| 5.84 | -0.4 |
| 7.84 | -0.1 |